Isomers, computed (gas phase, 298.15 K, ±0.018 eV)

C12H19ClN4O3S2:

isomer,ΔH relative to the lowest isomer listed (eV)
CN(c1ncon1)[C@H]1CC[C@](C)(Cl)[C@H](S)[C@H](SC[N+](=O)[O-])C1,0.000
CN(c1ncon1)[C@H]1CC[C@@](C)(Cl)[C@@H](S)[C@H](SC[N+](=O)[O-])C1,0.064
CN(c1ncon1)[C@H]1CC[C@](C)(Cl)[C@H](S)[C@@H](SC[N+](=O)[O-])C1,0.127
CN(c1ncon1)[C@H]1CC[C@](C)(Cl)[C@@H](S)[C@H](SC[N+](=O)[O-])C1,0.136

C6H10O5S:

isomer,ΔH relative to the lowest isomer listed (eV)
CC(=O)OCOC(=O)C[S@](C)=O,0.000
CO[C@H]1C[C@H](S(C)(=O)=O)C(=O)O1,0.079
CS(=O)(=O)[C@H](O)/C=C/CC(=O)O,0.090
CS(=O)(=O)/C=C/[C@H](O)CC(=O)O,0.120
CO[C@H]1C[C@H](S(C)(=O)=O)OC1=O,0.475
CS(=O)(=O)/C(O)=C/C(=O)CCO,0.753
CS(=O)(=O)[C@H](C[C@@H]1CO1)C(=O)O,0.819